## Calculated enthalpies of isomers (isolated molecules, 298.15 K, ±0.01 eV)

### C7H12O3

isomer,ΔH relative to the lowest isomer listed (eV)
COC[C@H]1CC[C@@H]1C(=O)O,0.000
COC[C@H]1CC[C@H]1C(=O)O,0.045

### C13H23BrO

isomer,ΔH relative to the lowest isomer listed (eV)
OCC[C@H]1C[C@H]2CCCCC[C@H]2[C@@H](Br)C1,0.000
OCC[C@H]1C[C@@H]2CCCCC[C@@H]2[C@@H](Br)C1,0.025
OCC[C@H]1C[C@@H]2CCCCC[C@@H]2[C@H](Br)C1,0.095
OCC[C@H]1C[C@H]2CCCCC[C@H]2[C@H](Br)C1,0.194